# Electron affinities of radicals, calculated (gas phase, 298.15 K, from a machine-learned potential, ±2 kJ/mol)

radical	anion	electron affinity (kJ/mol)
CN(C)c1cccc(S(=O)(=O)[N]CC#N)c1	CN(C)c1cccc(S(=O)(=O)[N-]CC#N)c1	350.2
CN(C)c1cccc(S(=O)(=O)N[CH]C#N)c1	CN(C)c1cccc(S(=O)(=O)N[CH-]C#N)c1	202.4
[CH2]C(=O)OCC=CCS	[CH2-]C(=O)OCC=CCS	204.3
CC(=O)OCC=CC[S]	CC(=O)OCC=CC[S-]	222.1
O=CC1=Cc2cccc(C3CC3)c2[N]1	O=Cc1cc2cccc(C3CC3)c2[n-]1	297.0
CSC([N]C(=O)c1ccccc1)c1ccccc1	CSC([N-]C(=O)c1ccccc1)c1ccccc1	315.5
NC[CH]S(=O)(=O)NCC(N)=O	NC[CH-]S(=O)(=O)NCC(N)=O	249.3
NCCS(=O)(=O)[N]CC(N)=O	NCCS(=O)(=O)[N-]CC(N)=O	329.6
NCCS(=O)(=O)N[CH]C(N)=O	NCCS(=O)(=O)N[CH-]C(N)=O	191.8
[NH]C(=O)CNS(=O)(=O)CCN	[NH-]C(=O)CNS(=O)(=O)CCN	355.5
[N-]=[N+]=NC(=O)[CH]CN	[N-]=[N+]=NC(=O)[CH-]CN	231.5
[CH2]C(=O)OC1CC(S)OC1=O	[CH2-]C(=O)OC1CC(S)OC1=O	241.2
CC(=O)O[C]1CC(S)OC1=O	CC(=O)O[C-]1CC(S)OC1=O	213.6
CC(=O)OC1CC([S])OC1=O	CC(=O)OC1CC([S-])OC1=O	288.1